Calculated reaction energies (gas phase, 298.15 K, from a machine-learned potential, ±0.8 kcal/mol)

reaction: type | ΔH (kcal/mol) | Gibbs energy of reaction (kcal/mol)
C=C(C)c1ccc(-c2ccc([N+](=O)[O-])cc2)o1 + chlorine (ClCl) → C=C(CCl)c1ccc(-c2ccc([N+](=O)[O-])cc2)o1 + hydrogen chloride (Cl): chlorination of a saturated carbon | -26.2 | -25.4
C=C(C)c1ccc(-c2ccc([N+](=O)[O-])cc2)o1 + 3 hydrogen ([H][H]) → C=C(C)c1ccc(-c2ccc(N)cc2)o1 + 2 water (O): reduction of the nitro group with hydrogen | -109.0 | -105.9
C=C(C)c1ccc(-c2ccc([N+](=O)[O-])cc2)o1 + hydrogen bromide (Br) → CC(C)(Br)c1ccc(-c2ccc([N+](=O)[O-])cc2)o1: addition of hydrogen bromide to the C=C bond | -14.4 | -3.0
C=C(C)c1ccc(-c2ccc([N+](=O)[O-])cc2)o1 + water (O) → CC(CO)c1ccc(-c2ccc([N+](=O)[O-])cc2)o1: addition of water to the C=C bond | -4.1 | 7.1
C=CCc1ccc(-c2ccco2)o1 + nitric acid (O[N+](=O)[O-]) → C=CCc1ccc(-c2cc([N+](=O)[O-])co2)o1 + water (O): nitration of the aromatic ring with nitric acid | -27.1 | -25.7
C=CCc1ccc(-c2ccco2)o1 + nitric acid (O[N+](=O)[O-]) → C=CCc1ccc(-c2ccc([N+](=O)[O-])o2)o1 + water (O): nitration of the aromatic ring with nitric acid | -26.0 | -24.4
C=CCc1ccc(-c2ccco2)o1 + hydrogen bromide (Br) → BrCCCc1ccc(-c2ccco2)o1: addition of hydrogen bromide to the C=C bond | -18.7 | -7.1
C=CCc1ccc(-c2ccco2)o1 + chlorine (ClCl) → C=CCc1oc(-c2ccco2)cc1Cl + hydrogen chloride (Cl): chlorination of the aromatic ring | -26.8 | -26.3
C=Cc1ccc(-c2ccc(F)cc2)o1 + water (O) → OCCc1ccc(-c2ccc(F)cc2)o1: addition of water to the C=C bond | -6.3 | 4.8
C=Cc1ccc(-c2ccc(F)cc2)o1 + hydrogen chloride (Cl) → Fc1ccc(-c2ccc(CCCl)o2)cc1: addition of hydrogen chloride to the C=C bond | -11.3 | -1.0
C=Cc1ccc(-c2ccc(F)cc2)o1 + chlorine (ClCl) → C=Cc1cc(Cl)c(-c2ccc(F)cc2)o1 + hydrogen chloride (Cl): chlorination of the aromatic ring | -25.9 | -25.3
C=Cc1ccc(-c2ccc(F)cc2)o1 + chlorine (ClCl) → C=Cc1ccc(-c2ccc(F)cc2Cl)o1 + hydrogen chloride (Cl): chlorination of the aromatic ring | -26.6 | -25.8
C=Cc1ccc(Br)o1 + hydrogen bromide (Br) → BrCCc1ccc(Br)o1: addition of hydrogen bromide to the C=C bond | -13.6 | -3.4
C=Cc1ccc(Br)o1 + bromine (BrBr) → BrCC(Br)c1ccc(Br)o1: addition of bromine to the C=C bond | -24.4 | -13.1
C=Cc1ccc(Br)o1 + hydrogen chloride (Cl) → C=Cc1ccc(Cl)o1 + hydrogen bromide (Br): exchange of bromine for chlorine | 0.7 | 0.7
C=Cc1ccc(Br)o1 + hydrogen bromide (Br) → CC(Br)c1ccc(Br)o1: addition of hydrogen bromide to the C=C bond | -14.5 | -3.8
C=Cc1ccc(C(C)C)o1 + methane (C) → C=Cc1ccc(CC)o1 + ethane (CC): exchange of groups with methane | 4.0 | 2.9
C=Cc1ccc(C(C)C)o1 + hydrogen bromide (Br) → CC(C)c1ccc(CCBr)o1: addition of hydrogen bromide to the C=C bond | -13.7 | -3.4
C=Cc1ccc(C(C)C)o1 + chlorine (ClCl) → C=Cc1ccc(C(C)CCl)o1 + hydrogen chloride (Cl): chlorination of a saturated carbon | -28.5 | -27.9
C=Cc1ccc(C(C)C)o1 + 1,3-butadiene (C=CC=C) → CC(C)c1ccc(C2CC=CCC2)o1: Diels-Alder reaction with 1,3-butadiene | -36.5 | -21.8
C=Cc1ccc(C=O)o1 + hydrogen peroxide (OO) → C=Cc1ccc(C(=O)O)o1 + water (O): oxidation of the C(=O)-H group with hydrogen peroxide | -85.9 | -84.5
C=Cc1ccc(C=O)o1 + methane (C) → C=Cc1ccc(C)o1 + formaldehyde (C=O): exchange of groups with methane | 10.1 | 8.6
C=Cc1ccc(C=O)o1 + 1,3-butadiene (C=CC=C) → O=Cc1ccc(C2CC=CCC2)o1: Diels-Alder reaction with 1,3-butadiene | -37.1 | -22.6
C=Cc1ccc(C=O)o1 + hydrogen chloride (Cl) → CC(Cl)c1ccc(C=O)o1: addition of hydrogen chloride to the C=C bond | -11.8 | -1.3
C=Cc1ccc(CC#N)o1 + nitric acid (O[N+](=O)[O-]) → C=Cc1cc([N+](=O)[O-])c(CC#N)o1 + water (O): nitration of the aromatic ring with nitric acid | -27.7 | -26.3
C=Cc1ccc(CC#N)o1 + hydrogen chloride (Cl) → N#CCc1ccc(CCCl)o1: addition of hydrogen chloride to the C=C bond | -13.0 | -2.8
C=Cc1ccc(CC#N)o1 + hydrogen chloride (Cl) → CC(Cl)c1ccc(CC#N)o1: addition of hydrogen chloride to the C=C bond | -13.8 | -3.2
C=Cc1ccc(CC#N)o1 + methane (C) → ethylene (C=C) + Cc1ccc(CC#N)o1: exchange of groups with methane | 6.3 | 5.0
C=Cc1ccc(Cc2ccccc2)o1 + 1,3-butadiene (C=CC=C) → C1=CCC(c2ccc(Cc3ccccc3)o2)CC1: Diels-Alder reaction with 1,3-butadiene | -36.4 | -21.6
C=Cc1ccc(Cc2ccccc2)o1 + chlorine (ClCl) → C=Cc1ccc(C(Cl)c2ccccc2)o1 + hydrogen chloride (Cl): chlorination of a saturated carbon | -27.4 | -26.7
C=Cc1ccc(Cc2ccccc2)o1 + water (O) → OCCc1ccc(Cc2ccccc2)o1: addition of water to the C=C bond | -6.4 | 4.6
C=Cc1ccc(Cc2ccccc2)o1 + chlorine (ClCl) → C=Cc1ccc(Cc2ccccc2Cl)o1 + hydrogen chloride (Cl): chlorination of the aromatic ring | -29.6 | -28.7